Conformers (calculated, isolated molecules, atoms numbered as in the SMILES, hydrogens last, ±0.1 kcal/mol):

CC(=O)Oc1c[nH]c(N)n1:

| conformer | shape | energy above the lowest (kcal/mol) |
| --- | --- | --- |
| 1 | C1-C2-O4-C5 179°; C2-O4-C5-C6 -1°; N7-C8-N9-H16 179° | 0.00 |
| 2 | C1-C2-O4-C5 174°; C2-O4-C5-C6 101°; N7-C8-N9-H16 -57° | 1.54 |
| 3 | C1-C2-O4-C5 -6°; C2-O4-C5-C6 118°; N7-C8-N9-H16 52° | 3.85 |

CC(=O)Oc1c[nH]c(O)n1:

| conformer | shape | energy above the lowest (kcal/mol) |
| --- | --- | --- |
| 1 | C1-C2-O4-C5 -180°; C2-O4-C5-C6 2°; N7-C8-O9-H16 -180° | 0.00 |
| 2 | C1-C2-O4-C5 175°; C2-O4-C5-C6 102°; N7-C8-O9-H16 -180° | 1.65 |
| 3 | C1-C2-O4-C5 5°; C2-O4-C5-C6 -116°; N7-C8-O9-H16 -178° | 4.17 |
| 4 | C1-C2-O4-C5 180°; C2-O4-C5-C6 -2°; N7-C8-O9-H16 -3° | 6.24 |

CC(=O)Oc1c[nH]c(S(C)(=O)=O)n1:

| conformer | shape | energy above the lowest (kcal/mol) |
| --- | --- | --- |
| 1 | C1-C2-O4-C5 178°; C2-O4-C5-C6 -1°; N7-C8-S9-C10 123° | 0.00 |
| 2 | C1-C2-O4-C5 179°; C2-O4-C5-C6 -3°; N7-C8-S9-C10 121° | 0.37 |
| 3 | C1-C2-O4-C5 -174°; C2-O4-C5-C6 -100°; N7-C8-S9-C10 122° | 1.26 |
| 4 | C1-C2-O4-C5 174°; C2-O4-C5-C6 95°; N7-C8-S9-C10 123° | 1.96 |
| 5 | C1-C2-O4-C5 6°; C2-O4-C5-C6 -121°; N7-C8-S9-C10 -123° | 4.24 |

CC(=O)Oc1c[nH]cn1:

| conformer | shape | energy above the lowest (kcal/mol) |
| --- | --- | --- |
| 1 | C1-C2-O4-C5 180°; C2-O4-C5-C6 2° | 0.00 |
| 2 | C1-C2-O4-C5 174°; C2-O4-C5-C6 99° | 1.73 |
| 3 | C1-C2-O4-C5 6°; C2-O4-C5-C6 -121° | 4.15 |
| 4 | C1-C2-O4-C5 1°; C2-O4-C5-C6 179° | 7.01 |

CC(=O)Oc1nc(C#N)c[nH]1:

| conformer | shape | energy above the lowest (kcal/mol) |
| --- | --- | --- |
| 1 | C1-C2-O4-C5 -180°; C2-O4-C5-N6 180°; hydrogen bond N11-H···O3 2.01 Å | 0.00 |
| 2 | C1-C2-O4-C5 1°; C2-O4-C5-N6 -1° | 5.58 |

CC(=O)Oc1nc(C(=O)O)c[nH]1:

| conformer | shape | energy above the lowest (kcal/mol) |
| --- | --- | --- |
| 1 | C1-C2-O4-C5 179°; C2-O4-C5-N6 -179°; N6-C7-C8-O9 -180°; C7-C8-O10-H16 0°; hydrogen bond O10-H···N6 2.11 Å; hydrogen bond N12-H···O3 2.02 Å | 0.00 |
| 2 | C1-C2-O4-C5 180°; C2-O4-C5-N6 -180°; N6-C7-C8-O9 -180°; C7-C8-O10-H16 -180°; hydrogen bond N12-H···O3 2.02 Å | 1.73 |
| 3 | C1-C2-O4-C5 180°; C2-O4-C5-N6 180°; N6-C7-C8-O9 0°; C7-C8-O10-H16 180°; hydrogen bond N12-H···O3 2.02 Å | 2.29 |